Proton affinities (calculated, isolated molecules, 298.15 K, ±2 kJ/mol):

SC1CCCC1Cl

ion formed: atom, proton affinity (kJ/mol)
[SH2+]C1CCCC1Cl: S, 804

SC1CCCC1S

SC1CCCC1[SH2+]: S, 820

[N-]=[N+]=NC(=O)C1CCCC1

[N-]=[N+]=NC(=[OH+])C1CCCC1: O, 834

[N-]=[N+]=NC(=O)C1CCCC1C(=O)O

[N-]=[N+]=NC(=[OH+])C1CCCC1C(=O)O: O, 885

[N-]=[N+]=NC(=O)C1CCCC1S

[N-]=[N+]=NC(=[OH+])C1CCCC1S: O, 854

[N-]=[N+]=NC1CCCC1CN

[N-]=[N+]=NC1CCCC1C[NH3+]: N, 949